Heats of reaction, calculated (isolated molecules, 298.15 K, ±0.02 eV)

| reaction | reaction enthalpy (eV) | ΔG (eV) |
| --- | --- | --- |
| CC(=O)C(=O)C=O + hydroxylamine (NO) = CC(=O)C(C=O)=NO + water (O) | -0.907 | -0.785 |
| CC(=O)C(=O)CC#N + methane (C) = CC(=O)CC#N + acetaldehyde (CC=O) | 0.138 | 0.052 |
| CC(=O)C(=O)CF + methane (C) = CC(=O)CF + acetaldehyde (CC=O) | 0.098 | 0.002 |
| CC(=O)C(=O)[N+](=O)[O-] + 3 hydrogen ([H][H]) = CC(=O)C(N)=O + 2 water (O) | -5.883 | -5.715 |
| CC(=O)CC(=O)C(=O)O + methane (C) = CC(=O)CC=O + acetic acid (CC(=O)O) | 0.148 | 0.007 |
| CC(=O)CC(=O)C=O + hydrogen ([H][H]) = CC(O)CC(=O)C=O | -0.710 | -0.300 |